# Calculated conformers of COc1ccc(C[C@@H](C)OC(=O)CC=O)cc1 (isolated molecules, atoms numbered as in the SMILES, hydrogens last, ±0.1 kcal/mol)

conformer	shape	relative energy (kcal/mol)
1	C1-O2-C3-C4 179°; C5-C6-C7-C8 74°; C6-C7-C8-C9 70°; C7-C8-O10-C11 80°; C8-O10-C11-O12 5°	0.00
2	C1-O2-C3-C4 180°; C5-C6-C7-C8 -103°; C6-C7-C8-C9 71°; C7-C8-O10-C11 80°; C8-O10-C11-O12 4°	0.00
3	C1-O2-C3-C4 0°; C5-C6-C7-C8 -91°; C6-C7-C8-C9 -69°; C7-C8-O10-C11 73°; C8-O10-C11-O12 3°	0.35
4	C1-O2-C3-C4 179°; C5-C6-C7-C8 71°; C6-C7-C8-C9 65°; C7-C8-O10-C11 156°; C8-O10-C11-O12 -1°	0.44
5	C1-O2-C3-C4 -179°; C5-C6-C7-C8 -104°; C6-C7-C8-C9 65°; C7-C8-O10-C11 156°; C8-O10-C11-O12 0°	0.47